**Computed tautomers (gas phase, 298.15 K, ±0.02 eV)**

| tautomer A | tautomer B | ΔH (A to B) (eV) | ΔG (A to B) (eV) | B at equilibrium (%) |
| --- | --- | --- | --- | --- |
| O=C(NCO)c1cccc(CO)c1 | OCN=C(O)c1cccc(CO)c1 | 0.565 | 0.575 | <1 |
| O=C(NCO)c1cccc(Cc2ccccc2)c1 | OCN=C(O)c1cccc(Cc2ccccc2)c1 | 0.692 | 0.709 | <1 |
| O=C(NCO)c1cccc(O)c1 | OCN=C(O)c1cccc(O)c1 | 0.583 | 0.588 | <1 |
| O=C(NCO)c1cccc(O)c1 | O=C1C=CC=C(C(=O)NCO)C1 | 0.802 | 0.771 | <1 |
| O=C(NCO)c1cccc(O)c1 | O=C1C=CC=C(C(O)=NCO)C1 | 1.352 | 1.288 | <1 |